# Conformers of NNc1cncc(CNc2c[nH]c(N)c2C(=O)O)n1 (computed, isolated molecules, atoms numbered as in the SMILES, hydrogens last, ±0.004 eV)

conformer	shape	energy above the lowest (eV)
1	H20-N1-N2-C3 26°; N1-N2-C3-C4 -166°; C6-C7-C8-N9 13°; C7-C8-N9-C10 81°; C8-N9-C10-C11 -20°; hydrogen bond N14-H···O17 2.09 Å	0.000
2	H20-N1-N2-C3 -29°; N1-N2-C3-C4 168°; C6-C7-C8-N9 133°; C7-C8-N9-C10 -62°; C8-N9-C10-C11 -22°; hydrogen bond N14-H···O17 2.08 Å	0.010
3	H20-N1-N2-C3 80°; N1-N2-C3-C4 168°; C6-C7-C8-N9 150°; C7-C8-N9-C10 166°; C8-N9-C10-C11 24°; hydrogen bond N9-H···O17 2.18 Å	0.023
4	H20-N1-N2-C3 -88°; N1-N2-C3-C4 -166°; C6-C7-C8-N9 14°; C7-C8-N9-C10 65°; C8-N9-C10-C11 16°; hydrogen bond N14-H···O17 2.09 Å	0.023
5	H20-N1-N2-C3 36°; N1-N2-C3-C4 25°; C6-C7-C8-N9 29°; C7-C8-N9-C10 77°; C8-N9-C10-C11 -20°; hydrogen bond N9-H···O17 2.17 Å	0.060